Reaction enthalpies from bond strengths (calculated, isolated molecules, 298.15 K, bond dissociation enthalpies in kJ/mol, from a machine-learned potential, ±2 kJ/mol)

Nc1csc(NO)c1 + ClCl → Nc1csc(NO)c1Cl + Cl; broken C-H in Nc1csc(NO)c1 486, Cl-Cl in ClCl 242; formed C-Cl in Nc1csc(NO)c1Cl 421, H-Cl in Cl 431; ΔH 728 - 852 = -124 kJ/mol

O=C(O)CCC[N+](=O)[O-] + C → CC(CCC(=O)O)[N+](=O)[O-] + [H][H]; broken C-H in O=C(O)CCC[N+](=O)[O-] 405, C-H in C 438; formed C-C in CC(CCC(=O)O)[N+](=O)[O-] 370, H-H in [H][H] 435; ΔH 843 - 805 = 38 kJ/mol